## Proton affinities, calculated (isolated molecules, 298.15 K, ±2 kJ/mol)

### C#CCC1CC1CN

ion formed	atom	proton affinity (kJ/mol)
C#CCC1CC1C[NH3+]	N	950.8

### COc1cc(C(F)(F)F)c(C(C)(C)F)cc1CCc1ccccc1

ion formed	atom	proton affinity (kJ/mol)
C[OH+]c1cc(C(F)(F)F)c(C(C)(C)F)cc1CCc1ccccc1	O	831.4

### N#CCC(=O)OCc1ccccc1

ion formed	atom	proton affinity (kJ/mol)
N#CCC(=[OH+])OCc1ccccc1	O	806.9
[NH+]#CCC(=O)OCc1ccccc1	N	796.5
N#CCC(=O)[OH+]Cc1ccccc1	O	741.7